Vibrations (computed, isolated molecules, harmonic):

**C#C[C@@H](O)Cc1ncc2scnc2n1, C9H7N3OS**

Vibrational wavenumbers, cm⁻¹: 25, 47, 110, 131, 180, 201, 245, 262, 335, 382, 419, 433, 497, 504, 549, 555, 605, 637, 648, 657, 665, 699, 764, 780, 807, 842, 872, 879, 921, 960, 983, 1062, 1101, 1105, 1201, 1242, 1249, 1263, 1291, 1331, 1351, 1381, 1425, 1453, 1465, 1474, 1502, 1569, 1612, 2167, 3055, 3078, 3127, 3181, 3224, 3463, 3701
Zero-point energy: 93.9 kcal/mol
Entropy at 298.15 K (vibrations below 60 cm^-1 counted as 60): 449.1 J/(mol K)
Rotational constants (GHz): 1.306, 0.391, 0.362

**C=CC(=C)/C=C/SC, C7H10S**

Vibrational wavenumbers, cm⁻¹: 41, 102, 117, 135, 154, 177, 248, 295, 370, 444, 491, 550, 670, 736, 770, 824, 840, 885, 913, 930, 966, 977, 987, 1008, 1017, 1060, 1230, 1302, 1322, 1354, 1359, 1424, 1467, 1477, 1491, 1632, 1644, 1681, 3050, 3140, 3144, 3149, 3153, 3153, 3159, 3163, 3243, 3247
Zero-point energy: 92.5 kcal/mol
Entropy at 298.15 K (vibrations below 60 cm^-1 counted as 60): 408.3 J/(mol K)
Rotational constants (GHz): 3.578, 0.739, 0.663

**C=CC(=C)/C=C\SC, C7H10S**

Vibrational wavenumbers, cm⁻¹: 41, 67, 127, 156, 160, 220, 242, 332, 371, 488, 542, 608, 683, 724, 753, 766, 776, 878, 920, 928, 957, 973, 979, 1004, 1017, 1061, 1221, 1298, 1323, 1356, 1400, 1431, 1470, 1479, 1491, 1634, 1636, 1683, 3050, 3141, 3150, 3151, 3153, 3154, 3162, 3173, 3244, 3247
Zero-point energy: 92.7 kcal/mol
Entropy at 298.15 K (vibrations below 60 cm^-1 counted as 60): 404.9 J/(mol K)
Rotational constants (GHz): 3.927, 0.845, 0.751

**COC(=O)Cc1c(C#N)oc(NN)c1C(F)(F)F, C9H8F3N3O3**

Vibrational wavenumbers, cm⁻¹: 23, 24, 42, 50, 70, 95, 107, 134, 151, 158, 169, 179, 210, 255, 272, 296, 332, 354, 369, 380, 423, 481, 507, 542, 561, 575, 581, 597, 658, 681, 722, 736, 753, 795, 877, 915, 939, 990, 1034, 1061, 1119, 1164, 1185, 1186, 1205, 1218, 1229, 1244, 1274, 1324, 1345, 1365, 1404, 1469, 1480, 1480, 1498, 1508, 1526, 1645, 1678, 1700, 1806, 2273, 3066, 3069, 3120, 3153, 3186, 3478, 3577, 3642
Zero-point energy: 112.5 kcal/mol
Entropy at 298.15 K (vibrations below 60 cm^-1 counted as 60): 571.7 J/(mol K)
Rotational constants (GHz): 0.511, 0.344, 0.235

**CSCOC(=O)/C=C\CO, C6H10O3S**

Vibrational wavenumbers, cm⁻¹: 29, 56, 70, 86, 136, 160, 163, 228, 251, 319, 378, 414, 464, 577, 594, 704, 724, 746, 776, 831, 882, 918, 944, 980, 1003, 1005, 1039, 1056, 1092, 1205, 1232, 1267, 1303, 1347, 1368, 1388, 1438, 1454, 1463, 1478, 1493, 1507, 1688, 1759, 3026, 3049, 3093, 3116, 3140, 3153, 3166, 3166, 3206, 3761
Zero-point energy: 99.9 kcal/mol
Entropy at 298.15 K (vibrations below 60 cm^-1 counted as 60): 450.0 J/(mol K)
Rotational constants (GHz): 2.645, 0.507, 0.481

**C[S@@](=O)C(=C=O)CO, C4H6O3S**

Vibrational wavenumbers, cm⁻¹: 60, 87, 138, 163, 220, 234, 286, 343, 416, 485, 552, 573, 602, 694, 713, 939, 956, 966, 1063, 1076, 1103, 1232, 1333, 1364, 1376, 1453, 1458, 1469, 1507, 2186, 3025, 3050, 3112, 3158, 3162, 3723
Zero-point energy: 63.3 kcal/mol
Entropy at 298.15 K (vibrations below 60 cm^-1 counted as 60): 393.2 J/(mol K)
Rotational constants (GHz): 2.074, 1.484, 1.087